Computed proton affinities of COC1CCOCC1O (isolated molecules, 298.15 K, from a machine-learned potential, ±2 kJ/mol)

ion formed: atom | proton affinity (kJ/mol)
COC1CC[OH+]CC1O: O | 841
C[OH+]C1CCOCC1O: O | 838
COC1CCOCC1[OH2+]: O | 834